Computed positions (Å), a relaxed molecule. Atoms in the order of the SMILES, hydrogens last

atom x y z
C1 -1.882 -0.335 -1.636
C2 -1.082 -0.643 -0.373
C3 -1.453 -2.022 0.171
C4 0.388 -0.574 -0.654
C5 1.266 0.196 -0.016
O6 0.884 1.043 0.992
C7 1.946 1.615 1.712
S8 2.929 2.828 0.789
H9 -1.659 -1.068 -2.415
H10 -1.641 0.654 -2.025
H11 -2.953 -0.375 -1.437
H12 -1.320 0.105 0.384
H13 -0.908 -2.242 1.087
H14 -1.212 -2.797 -0.559
H15 -2.521 -2.082 0.382
H16 0.781 -1.205 -1.443
H17 2.318 0.213 -0.267
H18 1.502 2.091 2.578
H19 2.659 0.856 2.037
H20 1.957 3.742 0.694

SMILES: CC(C)/C=C\OCS